Enthalpies of isomers of C10H11N, calculated (isolated molecules, 298.15 K, ±0.9 kJ/mol)

isomer,relative enthalpy (kJ/mol)
C=C(/C=C/N)c1ccccc1,1.0
C=C(/C=C\N)c1ccccc1,0.0